Conformers (computed, isolated molecules, atoms numbered as in the SMILES, hydrogens last, from a machine-learned potential, ±0.004 eV)

CCO[C@@H]1CC[C@]2(B(O)O)CSCN[C@]2(C#N)C1:

conformer	shape	relative energy (eV)
1	C1-C2-O3-C4 175°; C2-O3-C4-C5 -162°; C6-C7-B8-O9 22°; C7-B8-O9-H29 178°; C7-B8-O10-H30 -5°; O3 on C4 equatorial; B8 on C7 equatorial; C11 on C7 axial; N14 on C15 equatorial; C16 on C15 axial; C6 on C7 equatorial; B8 on C7 axial; C16 on C15 equatorial; C18 on C15 axial	0.000
2	C1-C2-O3-C4 171°; C2-O3-C4-C5 -164°; C6-C7-B8-O9 95°; C7-B8-O9-H29 -2°; C7-B8-O10-H30 175°; hydrogen bond O9-H···N17 2.19 Å	0.074
3	C1-C2-O3-C4 -179°; C2-O3-C4-C5 -79°; C6-C7-B8-O9 105°; C7-B8-O9-H29 -176°; C7-B8-O10-H30 179°; O3 on C4 equatorial; B8 on C7 equatorial; C11 on C7 axial; N14 on C15 equatorial; C16 on C15 axial; C6 on C7 equatorial; B8 on C7 axial; C16 on C15 equatorial; C18 on C15 axial	0.203
4	C1-C2-O3-C4 -177°; C2-O3-C4-C5 -66°; C6-C7-B8-O9 130°; C7-B8-O9-H29 9°; C7-B8-O10-H30 -178°; hydrogen bond O9-H···N17 2.15 Å	0.241
5	C1-C2-O3-C4 84°; C2-O3-C4-C5 -153°; C6-C7-B8-O9 -57°; C7-B8-O9-H29 -177°; C7-B8-O10-H30 -174°	0.400

CCO[C@@H]1CC[C@@]23CCC[C@@H]2SCN(C)[C@]3(S(N)(=O)=O)S1:

conformer	shape	relative energy (eV)
1	C1-C2-O3-C4 177°; C2-O3-C4-C5 -160°; N14-C16-S17-N18 -46°; C16-S17-N18-H44 -100°; O3 on C4 equatorial; C8 on C7 axial; C11 on C7 equatorial; N14 on C16 equatorial; S17 on C16 axial; C6 on C7 equatorial; C8 on C7 axial; C10 on C11 equatorial; C15 on N14 equatorial; S17 on C16 axial; S21 on C16 equatorial	0.000
2	C1-C2-O3-C4 82°; C2-O3-C4-C5 -154°; N14-C16-S17-N18 -47°; C16-S17-N18-H44 -99°; O3 on C4 equatorial; C8 on C7 axial; C11 on C7 equatorial; N14 on C16 equatorial; S17 on C16 axial; C6 on C7 equatorial; C8 on C7 axial; C10 on C11 equatorial; C15 on N14 equatorial; S17 on C16 axial; S21 on C16 equatorial	0.035
3	C1-C2-O3-C4 -113°; C2-O3-C4-C5 -161°; N14-C16-S17-N18 -47°; C16-S17-N18-H44 134°; O3 on C4 equatorial; C8 on C7 axial; C11 on C7 equatorial; N14 on C16 equatorial; S17 on C16 axial; C6 on C7 equatorial; C8 on C7 axial; C10 on C11 equatorial; C15 on N14 equatorial; S17 on C16 axial; S21 on C16 equatorial	0.063
4	C1-C2-O3-C4 179°; C2-O3-C4-C5 -160°; N14-C16-S17-N18 82°; C16-S17-N18-H44 132°; O3 on C4 equatorial; C8 on C7 axial; C11 on C7 equatorial; N14 on C16 equatorial; S17 on C16 axial; C6 on C7 equatorial; C8 on C7 axial; C10 on C11 equatorial; C15 on N14 equatorial; S17 on C16 axial; S21 on C16 equatorial	0.078

CCO[C@@H]1CC[C@@]23CCC[C@H]2SCN(C)[C@]3(S(N)(=O)=O)S1:

conformer	shape	relative energy (eV)
1	C1-C2-O3-C4 174°; C2-O3-C4-C5 -163°; N14-C16-S17-N18 -54°; C16-S17-N18-H44 146°	0.000
2	C1-C2-O3-C4 174°; C2-O3-C4-C5 -163°; N14-C16-S17-N18 -57°; C16-S17-N18-H44 -53°	0.019
3	C1-C2-O3-C4 78°; C2-O3-C4-C5 -158°; N14-C16-S17-N18 -58°; C16-S17-N18-H44 -52°	0.074
4	C1-C2-O3-C4 176°; C2-O3-C4-C5 -164°; N14-C16-S17-N18 -157°; C16-S17-N18-H44 94°	0.085
5	C1-C2-O3-C4 173°; C2-O3-C4-C5 63°; N14-C16-S17-N18 -64°; C16-S17-N18-H44 -51°	0.155

CCO[C@@H]1CC[C@@H]2[C@@H](C1)C[C@]2(/C=N/OP(C)C)CN:

conformer	shape	relative energy (eV)
1	C1-C2-O3-C4 170°; C2-O3-C4-C5 -167°; C10-C11-C12-N13 -16°; C12-N13-O14-P15 180°; N13-O14-P15-C16 -51°; O3 on C4 equatorial; C11 on C7 equatorial; C10 on C8 equatorial	0.000
2	C1-C2-O3-C4 -176°; C2-O3-C4-C5 -77°; C10-C11-C12-N13 116°; C12-N13-O14-P15 179°; N13-O14-P15-C16 51°; O3 on C4 equatorial; C11 on C7 equatorial; C10 on C8 equatorial	0.046
3	C1-C2-O3-C4 84°; C2-O3-C4-C5 -152°; C10-C11-C12-N13 -15°; C12-N13-O14-P15 -180°; N13-O14-P15-C16 -51°; O3 on C4 equatorial; C11 on C7 equatorial; C10 on C8 equatorial	0.052
4	C1-C2-O3-C4 171°; C2-O3-C4-C5 -167°; C10-C11-C12-N13 106°; C12-N13-O14-P15 -179°; N13-O14-P15-C16 87°; O3 on C4 equatorial; C11 on C7 equatorial; C10 on C8 equatorial	0.078
5	C1-C2-O3-C4 -84°; C2-O3-C4-C5 -89°; C10-C11-C12-N13 -13°; C12-N13-O14-P15 -179°; N13-O14-P15-C16 175°; O3 on C4 equatorial; C11 on C7 equatorial; C10 on C8 equatorial	0.114